## Conformers of CSCNC(=O)[C@@H](N)c1ccco1, calculated (gas phase, atoms numbered as in the SMILES, hydrogens last, ±0.1 kcal/mol)

conformer  shape                                                                                                                        ΔE (kcal/mol)
1          C1-S2-C3-N4 -65°; S2-C3-N4-C5 108°; C3-N4-C5-O6 6°; N4-C5-C7-N8 -11°; C5-C7-N8-H21 153°                                      0.00
2          C1-S2-C3-N4 61°; S2-C3-N4-C5 -105°; C3-N4-C5-O6 -10°; N4-C5-C7-N8 -167°; C5-C7-N8-H21 -146°; hydrogen bond N8-H···O6 2.12 Å  0.16
3          C1-S2-C3-N4 -65°; S2-C3-N4-C5 105°; C3-N4-C5-O6 5°; N4-C5-C7-N8 14°; C5-C7-N8-H21 -158°; hydrogen bond N4-H···N8 2.11 Å      0.29
4          C1-S2-C3-N4 -65°; S2-C3-N4-C5 106°; C3-N4-C5-O6 5°; N4-C5-C7-N8 -155°; C5-C7-N8-H21 -150°; hydrogen bond N8-H···O6 2.15 Å    0.67
5          C1-S2-C3-N4 -65°; S2-C3-N4-C5 107°; C3-N4-C5-O6 0°; N4-C5-C7-N8 177°; C5-C7-N8-H21 -78°                                      1.97